Bonds broken and formed, computed (isolated molecules, 298.15 K, bond dissociation enthalpies in kcal/mol, ±0.5 kcal/mol):

Fc1ccc(CC(F)Br)cc1 + ClCl → Fc1ccc(Cl)cc1 + FC(Br)CCl: ΔH -18.1 kcal/mol
  broken: C-C in Fc1ccc(CC(F)Br)cc1 102.6, Cl-Cl in ClCl 57.8
  formed: C-Cl in Fc1ccc(Cl)cc1 97.0, C-Cl in FC(Br)CCl 81.5

N#CCC(Br)CCl + Cl → ClCC(Cl)Br + CC#N: ΔH 9.3 kcal/mol
  broken: C-C in N#CCC(Br)CCl 80.7, Cl-H in Cl 103.0
  formed: C-Cl in ClCC(Cl)Br 78.1, C-H in CC#N 96.3